## Calculated proton affinities (gas phase, 298.15 K, from a machine-learned potential, ±0.5 kcal/mol)

### COCC(CCF)C(C)C

ion formed: atom, proton affinity (kcal/mol)
C[OH+]CC(CCF)C(C)C: O, 208.4

### COCC(CCN(C)C)S(C)(=O)=O

COCC(CC[NH+](C)C)S(C)(=O)=O: N, 241.2

### COCC(CCO)C(C)=O

COCC(CCO)C(C)=[OH+]: O, 217.8
COCC(CC[OH2+])C(C)=O: O, 217.8
C[OH+]CC(CCO)C(C)=O: O, 213.3

### COCC(CCS(C)(=O)=O)C(=O)OC

COC(=O)C(CCS(C)(=O)=O)C[OH+]C: O, 214.3
COCC(CCS(C)(=O)=O)C(=[OH+])OC: O, 213.0
COCC(CCS(C)(=O)=O)C(=O)[OH+]C: O, 203.5